Proton affinities of CCC1CCN(C(N)=O)C1, calculated (gas phase, 298.15 K, ±2 kJ/mol):

{"ion_formed": "CCC1CCN(C(N)=[OH+])C1", "atom": "O", "proton_affinity_kj_per_mol": 934}